Isomers (calculated, isolated molecules, 298.15 K)

**C21H35NO2 (±1.4 kJ/mol)**

isomer	enthalpy above the lowest of these (kJ/mol)
CCO[C@H]1C[C@H](CCCc2cccc(O)c2)N[C@H](C(C)C)[C@@H](C)C1	0
CCO[C@H]1C[C@H](CCCc2cccc(O)c2)N[C@@H](C(C)C)[C@H](C)C1	0
CCO[C@H]1C[C@H](CCCc2cccc(O)c2)N[C@H](C(C)C)[C@H](C)C1	8
CCO[C@H]1C[C@H](CCCc2cccc(O)c2)N[C@@H](C(C)C)[C@@H](C)C1	28

**C13H13NO3 (±3 kJ/mol)**

isomer	enthalpy above the lowest of these (kJ/mol)
O=C(O)[C@H](Cc1ccccc1)Nc1ccco1	0
N#Cc1ccc(/C(O)=C/C(=O)CCCO)cc1	8
COc1ccc(-c2ccc(OC(C)=O)[nH]2)cc1	8
C=C/C=C(\Oc1ccccc1)C(=O)NC(C)=O	27
C=C[C@H](OC(=O)CCC#N)Oc1ccccc1	63
COc1ccc([C@H](Cc2ccco2)N=O)cc1	299

**C7H9F3O (±2 kJ/mol)**

isomer	enthalpy above the lowest of these (kJ/mol)
O[C@H]1CCC=C[C@@H]1C(F)(F)F	0
FC(F)(F)O[C@H]1[C@H]2CCC[C@H]21	56
C=C(C)C/C=C\OC(F)(F)F	80
C=CC[C@H]1C[C@@H]1OC(F)(F)F	123

**C14H20N4O2 (±1.3 kJ/mol)**

isomer	enthalpy above the lowest of these (kJ/mol)
CO[C@H]1CC[C@@]2(C/C=N/c3cnncn3)CC[C@H]2CO1	0
CO[C@H]1CC[C@]2(C/C=N\c3cnncn3)CC[C@@H]2CO1	1
CO[C@H]1CC[C@]2(C/C=N/c3cnncn3)CC[C@@H]2CO1	3
CO[C@H]1CC[C@]2(C/C=N\c3cnncn3)CC[C@H]2CO1	23

**C16H12N2 (±1.2 kJ/mol)**

isomer	enthalpy above the lowest of these (kJ/mol)
C(=C\c1cccc2ncncc12)/c1ccccc1	0
C(=C/c1cccc2ncncc12)/c1ccccc1	7

**C11H15FN4O3S (±1.3 kJ/mol)**

isomer	enthalpy above the lowest of these (kJ/mol)
Cc1c([C@](O/C(S)=N/O)(C(C)C)[C@H](O)C#N)n[nH]c1F	0
Cc1c([C@](O/C(S)=N/O)(C(C)C)[C@@H](O)C#N)n[nH]c1F	12
Cc1c([C@](O/C(S)=N\O)(C(C)C)[C@H](O)C#N)n[nH]c1F	20
Cc1c([C@](O/C(S)=N\O)(C(C)C)[C@@H](O)C#N)n[nH]c1F	25

**C6H7NO3 (±0.8 kJ/mol)**

isomer	enthalpy above the lowest of these (kJ/mol)
C=C(/C=C/C(N)=O)C(=O)O	0
C=C(/C=C\C(N)=O)C(=O)O	19

**C17H28O2 (±3 kJ/mol)**

isomer	enthalpy above the lowest of these (kJ/mol)
C[C@H]1CC[C@@H](C(=O)O[C@H]2CCC[C@H]3CCCC[C@@H]32)C1	0
COC(=O)[C@H](C1CCCCC1)[C@@H]1CC[C@H]2CC[C@]21C	126
O=C(C[C@H]1CCCO1)C1C[C@@H]2CCCCCC[C@H]2C1	145
C(=C/[C@H]1CCCC[C@@H]2CCOC[C@H]21)/[C@@H]1CCCOC1	229